**Hydrogenation of the C=O bond with [H][H] by substituent (calculated, isolated molecules, 298.15 K, from a machine-learned potential, ±0.02 eV)**

{"substituent": "nitro", "molecule": "N#CCC(=O)C[N+](=O)[O-]", "product": "N#CCC(O)C[N+](=O)[O-]", "reaction_enthalpy_ev": -0.994}
{"substituent": "chloro", "molecule": "N#CCC(=O)CCl", "product": "N#CCC(O)CCl", "reaction_enthalpy_ev": -0.910}
{"substituent": "acetamido", "molecule": "CC(=O)NCC(=O)CC#N", "product": "CC(=O)NCC(O)CC#N", "reaction_enthalpy_ev": -0.904}
{"substituent": "cyano", "molecule": "N#CCC(=O)CC#N", "product": "N#CCC(O)CC#N", "reaction_enthalpy_ev": -0.893}
{"substituent": "carbamoyl", "molecule": "N#CCC(=O)CC(N)=O", "product": "N#CCC(O)CC(N)=O", "reaction_enthalpy_ev": -0.892}
{"substituent": "fluoro", "molecule": "N#CCC(=O)CF", "product": "N#CCC(O)CF", "reaction_enthalpy_ev": -0.891}
{"substituent": "bromo", "molecule": "N#CCC(=O)CBr", "product": "N#CCC(O)CBr", "reaction_enthalpy_ev": -0.890}
{"substituent": "carboxy", "molecule": "N#CCC(=O)CC(=O)O", "product": "N#CCC(O)CC(=O)O", "reaction_enthalpy_ev": -0.888}
{"substituent": "methylsulfonyl", "molecule": "CS(=O)(=O)CC(=O)CC#N", "product": "CS(=O)(=O)CC(O)CC#N", "reaction_enthalpy_ev": -0.886}
{"substituent": "trifluoromethyl", "molecule": "N#CCC(=O)CC(F)(F)F", "product": "N#CCC(O)CC(F)(F)F", "reaction_enthalpy_ev": -0.881}
{"substituent": "methoxy", "molecule": "COCC(=O)CC#N", "product": "COCC(O)CC#N", "reaction_enthalpy_ev": -0.867}
{"substituent": "acetoxy", "molecule": "CC(=O)OCC(=O)CC#N", "product": "CC(=O)OCC(O)CC#N", "reaction_enthalpy_ev": -0.859}
{"substituent": "methoxycarbonyl", "molecule": "COC(=O)CC(=O)CC#N", "product": "COC(=O)CC(O)CC#N", "reaction_enthalpy_ev": -0.851}
{"substituent": "ethynyl", "molecule": "C#CCC(=O)CC#N", "product": "C#CCC(O)CC#N", "reaction_enthalpy_ev": -0.847}
{"substituent": "amino", "molecule": "N#CCC(=O)CN", "product": "N#CCC(O)CN", "reaction_enthalpy_ev": -0.845}
{"substituent": "dimethylamino", "molecule": "CN(C)CC(=O)CC#N", "product": "CN(C)CC(O)CC#N", "reaction_enthalpy_ev": -0.832}
{"substituent": "mercapto", "molecule": "N#CCC(=O)CS", "product": "N#CCC(O)CS", "reaction_enthalpy_ev": -0.830}
{"substituent": "aminomethyl", "molecule": "N#CCC(=O)CCN", "product": "N#CCC(O)CCN", "reaction_enthalpy_ev": -0.809}
{"substituent": "methylthio", "molecule": "CSCC(=O)CC#N", "product": "CSCC(O)CC#N", "reaction_enthalpy_ev": -0.794}
{"substituent": "vinyl", "molecule": "C=CCC(=O)CC#N", "product": "C=CCC(O)CC#N", "reaction_enthalpy_ev": -0.789}
{"substituent": "hydroxy", "molecule": "N#CCC(=O)CO", "product": "N#CCC(O)CO", "reaction_enthalpy_ev": -0.787}
{"substituent": "4-(trifluoromethyl)phenyl", "molecule": "N#CCC(=O)Cc1ccc(C(F)(F)F)cc1", "product": "N#CCC(O)Cc1ccc(C(F)(F)F)cc1", "reaction_enthalpy_ev": -0.768}
{"substituent": "hydroxymethyl", "molecule": "N#CCC(=O)CCO", "product": "N#CCC(O)CCO", "reaction_enthalpy_ev": -0.764}
{"substituent": "phenyl", "molecule": "N#CCC(=O)Cc1ccccc1", "product": "N#CCC(O)Cc1ccccc1", "reaction_enthalpy_ev": -0.762}
{"substituent": "4-methylphenyl", "molecule": "Cc1ccc(CC(=O)CC#N)cc1", "product": "Cc1ccc(CC(O)CC#N)cc1", "reaction_enthalpy_ev": -0.759}
{"substituent": "cyclopropyl", "molecule": "N#CCC(=O)CC1CC1", "product": "N#CCC(O)CC1CC1", "reaction_enthalpy_ev": -0.757}
{"substituent": "allyl", "molecule": "C=CCCC(=O)CC#N", "product": "C=CCCC(O)CC#N", "reaction_enthalpy_ev": -0.747}
{"substituent": "H", "molecule": "CC(=O)CC#N", "product": "CC(O)CC#N", "reaction_enthalpy_ev": -0.740}
{"substituent": "ethyl", "molecule": "CCCC(=O)CC#N", "product": "CCCC(O)CC#N", "reaction_enthalpy_ev": -0.728}
{"substituent": "benzyl", "molecule": "N#CCC(=O)CCc1ccccc1", "product": "N#CCC(O)CCc1ccccc1", "reaction_enthalpy_ev": -0.727}
{"substituent": "methyl", "molecule": "CCC(=O)CC#N", "product": "CCC(O)CC#N", "reaction_enthalpy_ev": -0.722}
{"substituent": "isopropyl", "molecule": "CC(C)CC(=O)CC#N", "product": "CC(C)CC(O)CC#N", "reaction_enthalpy_ev": -0.715}
{"substituent": "tert-butyl", "molecule": "CC(C)(C)CC(=O)CC#N", "product": "CC(C)(C)CC(O)CC#N", "reaction_enthalpy_ev": -0.691}